Computed bonds broken and formed (isolated molecules, 298.15 K, bond dissociation enthalpies in kJ/mol, from a machine-learned potential, ±2 kJ/mol):

CCOC(=O)NCBr + [H][H] (hydrogen) → CCOC(N)=O + CBr (bromomethane); broken N-C in CCOC(=O)NCBr 404, H-H in [H][H] (hydrogen) 435; formed N-H in CCOC(N)=O 472, C-H in CBr (bromomethane) 421; ΔH 839 - 893 = -54 kJ/mol

CCOC(=O)NCCO + O (water) → CO (methanol) + COC(=O)NCCO; broken C-C in CCOC(=O)NCCO 379, O-H in O (water) 496; formed C-O in CO (methanol) 384, C-H in COC(=O)NCCO 417; ΔH 875 - 801 = 74 kJ/mol

CCOC(=O)NCCl + BrBr (bromine) → CBr (bromomethane) + O=C(NCCl)OCBr; broken C-C in CCOC(=O)NCCl 380, Br-Br in BrBr (bromine) 192; formed C-Br in CBr (bromomethane) 294, C-Br in O=C(NCCl)OCBr 286; ΔH 572 - 580 = -8 kJ/mol

CCOC(=O)NCF + [H][H] (hydrogen) → CC (ethane) + O=C(O)NCF; broken C-O in CCOC(=O)NCF 381, H-H in [H][H] (hydrogen) 435; formed C-H in CC (ethane) 423, O-H in O=C(O)NCF 465; ΔH 816 - 888 = -72 kJ/mol

CCOC(=O)NCN(C)C + C (methane) → CCOC(=O)NC + CN(C)C (trimethylamine); broken N-C in CCOC(=O)NCN(C)C 380, C-H in C (methane) 438; formed N-C in CCOC(=O)NC 396, C-H in CN(C)C (trimethylamine) 387; ΔH 818 - 783 = 35 kJ/mol